# Computed bonds broken and formed (isolated molecules, 298.15 K, bond dissociation enthalpies in kJ/mol, machine-learned potential, ±3 kJ/mol)

C=CCNC(=O)c1cccc([N+](=O)[O-])c1 + hydrogen sulfide (S) → O=[N+]([O-])c1cccc(S)c1 + C=CCNC=O
Broken: C-C in C=CCNC(=O)c1cccc([N+](=O)[O-])c1 424, S-H in hydrogen sulfide (S) 380
Formed: C-S in O=[N+]([O-])c1cccc(S)c1 368, C-H in C=CCNC=O 394
ΔH = 804 - 762 = 42 kJ/mol

C=Cc1cccc(C(=O)NCC(C)(C)C)c1 + chlorine (ClCl) → C=Cc1cccc(C(=O)NCC(C)(C)CCl)c1 + hydrogen chloride (Cl)
Broken: C-H in C=Cc1cccc(C(=O)NCC(C)(C)C)c1 426, Cl-Cl in chlorine (ClCl) 242
Formed: C-Cl in C=Cc1cccc(C(=O)NCC(C)(C)CCl)c1 363, H-Cl in hydrogen chloride (Cl) 431
ΔH = 668 - 794 = -126 kJ/mol